Reaction enthalpies from bond strengths (computed, isolated molecules, 298.15 K, bond dissociation enthalpies in kJ/mol, ±2 kJ/mol)

O=Cc1ccnnn1 + Br → O=CBr + c1cnnnc1
Broken: C-C in O=Cc1ccnnn1 383, Br-H in Br 365
Formed: C-Br in O=CBr 283, C-H in c1cnnnc1 449
ΔH = 748 - 732 = 16 kJ/mol